Effects of one substituent (calculated, gas phase, 298.15 K, machine-learned potential, ±2 kJ/mol)

**Bond dissociation enthalpy**

{"substituent": "chloro", "molecule": "CC(C)(C)CNS(=O)(=O)CCl", "product": "[CH2]C(C)(C)C + [NH]S(=O)(=O)CCl", "bond_dissociation_enthalpy_kj_per_mol": 388}
{"substituent": "formyl", "molecule": "CC(C)(C)CNS(=O)(=O)CC=O", "product": "[CH2]C(C)(C)C + [NH]S(=O)(=O)CC=O", "bond_dissociation_enthalpy_kj_per_mol": 386}
{"substituent": "H", "molecule": "CC(C)(C)CNS(C)(=O)=O", "product": "[CH2]C(C)(C)C + CS([NH])(=O)=O", "bond_dissociation_enthalpy_kj_per_mol": 373}
{"substituent": "mercapto", "molecule": "CC(C)(C)CNS(=O)(=O)CS", "product": "[CH2]C(C)(C)C + [NH]S(=O)(=O)CS", "bond_dissociation_enthalpy_kj_per_mol": 386}
{"substituent": "methoxycarbonyl", "molecule": "COC(=O)CS(=O)(=O)NCC(C)(C)C", "product": "COC(=O)CS([NH])(=O)=O + [CH2]C(C)(C)C", "bond_dissociation_enthalpy_kj_per_mol": 391}
{"substituent": "benzyl", "molecule": "CC(C)(C)CNS(=O)(=O)CCc1ccccc1", "product": "[CH2]C(C)(C)C + [NH]S(=O)(=O)CCc1ccccc1", "bond_dissociation_enthalpy_kj_per_mol": 388}
{"substituent": "carboxy", "molecule": "CC(C)(C)CNS(=O)(=O)CC(=O)O", "product": "[CH2]C(C)(C)C + [NH]S(=O)(=O)CC(=O)O", "bond_dissociation_enthalpy_kj_per_mol": 393}
{"substituent": "bromo", "molecule": "CC(C)(C)CNS(=O)(=O)CBr", "product": "[CH2]C(C)(C)C + [NH]S(=O)(=O)CBr", "bond_dissociation_enthalpy_kj_per_mol": 388}

{"substituent": "aminomethyl", "molecule": "CC(C)C(CCN)C(=O)O", "product": "CC(C)C([CH]CN)C(=O)O + [H]", "bond_dissociation_enthalpy_kj_per_mol": 409}
{"substituent": "H", "molecule": "CC(C)C(C)C(=O)O", "product": "[CH2]C(C(=O)O)C(C)C + [H]", "bond_dissociation_enthalpy_kj_per_mol": 426}
{"substituent": "dimethylamino", "molecule": "CC(C)C(CN(C)C)C(=O)O", "product": "CC(C)C([CH]N(C)C)C(=O)O + [H]", "bond_dissociation_enthalpy_kj_per_mol": 395}
{"substituent": "ethyl", "molecule": "CCCC(C(=O)O)C(C)C", "product": "CC[CH]C(C(=O)O)C(C)C + [H]", "bond_dissociation_enthalpy_kj_per_mol": 412}
{"substituent": "bromo", "molecule": "CC(C)C(CBr)C(=O)O", "product": "CC(C)C([CH]Br)C(=O)O + [H]", "bond_dissociation_enthalpy_kj_per_mol": 414}
{"substituent": "2-oxopropyl", "molecule": "CC(=O)CCC(C(=O)O)C(C)C", "product": "CC(=O)C[CH]C(C(=O)O)C(C)C + [H]", "bond_dissociation_enthalpy_kj_per_mol": 414}

**Proton affinity**

{"substituent": "propargyl", "molecule": "C#CCCOP(=O)(O)OC", "product": "C#CCC[OH+]P(=O)(O)OC", "proton_affinity_kj_per_mol": 775}
{"substituent": "isopropyl", "molecule": "COP(=O)(O)OCC(C)C", "product": "COP(=O)(O)[OH+]CC(C)C", "proton_affinity_kj_per_mol": 774}
{"substituent": "trifluoromethyl", "molecule": "COP(=O)(O)OCC(F)(F)F", "product": "COP(=O)(O)[OH+]CC(F)(F)F", "proton_affinity_kj_per_mol": 718}
{"substituent": "cyclopropyl", "molecule": "COP(=O)(O)OCC1CC1", "product": "COP(=O)(O)[OH+]CC1CC1", "proton_affinity_kj_per_mol": 778}
{"substituent": "cyano", "molecule": "COP(=O)(O)OCC#N", "product": "COP(=O)(O)[OH+]CC#N", "proton_affinity_kj_per_mol": 709}
{"substituent": "dimethylphosphino", "molecule": "COP(=O)(O)OCP(C)C", "product": "COP(=O)(O)[OH+]CP(C)C", "proton_affinity_kj_per_mol": 774}
{"substituent": "chloro", "molecule": "COP(=O)(O)OCCl", "product": "COP(=O)(O)[OH+]CCl", "proton_affinity_kj_per_mol": 727}
{"substituent": "4-nitrophenyl", "molecule": "COP(=O)(O)OCc1ccc([N+](=O)[O-])cc1", "product": "COP(=O)(O)[OH+]Cc1ccc([N+](=O)[O-])cc1", "proton_affinity_kj_per_mol": 750}